Computed tautomeric equilibria (isolated molecules, 298.15 K, ±1.5 to 4 kJ/mol)

tautomer A,tautomer B,ΔH (A to B) (kJ/mol),ΔG (A to B) (kJ/mol),B at equilibrium (%)
ONCc1nnn[nH]1,ONCc1nn[nH]n1,4,2,27
C#CC1=C(N=O)C(=C(O)O)CC(N=CC2SC2S)=C1CN,C#Cc1c(CN)c(N=CC2SC2S)cc(C(=O)O)c1NO,-198,-202,>99
C#CC1=C(CN)C(NC=C2SC2S)=CC(C(=O)O)C1=NO,C#Cc1c(CN)c(N=CC2SC2S)cc(C(=O)O)c1NO,-105,-105,>99
C#CC1C(=NO)C(C(=O)O)=CC(NC=C2SC2S)=C1CN,C#Cc1c(CN)c(N=CC2SC2S)cc(C(=O)O)c1NO,-129,-127,>99
COc1cccc(C(O)=CCl)c1,COc1cccc(C(=O)CCl)c1,-28,-29,>99
CCC=C(O)OCF,CCCC(=O)OCF,-105,-104,>99